Computed conformers of C#CCC(=O)C=C(O)O (gas phase, atoms numbered as in the SMILES, hydrogens last, ±0.1 kcal/mol)

conformer	shape	ΔE (kcal/mol)
1	C2-C3-C4-O5 -180°; C3-C4-C6-C7 180°; C6-C7-O8-H14 0°; C6-C7-O9-H15 180°; hydrogen bond O8-H···O5 1.46 Å	0.00
2	C2-C3-C4-O5 0°; C3-C4-C6-C7 180°; C6-C7-O8-H14 180°; C6-C7-O9-H15 0°; hydrogen bond O9-H···O5 1.53 Å	1.83
3	C2-C3-C4-O5 -180°; C3-C4-C6-C7 -179°; C6-C7-O8-H14 0°; C6-C7-O9-H15 0°; hydrogen bond O8-H···O5 1.53 Å	1.92
4	C2-C3-C4-O5 0°; C3-C4-C6-C7 -180°; C6-C7-O8-H14 0°; C6-C7-O9-H15 0°; hydrogen bond O8-H···O5 1.57 Å	4.17

15
C#CCC(=O)C=C(O)O conformer 1, 0.00 kcal/mol
C -1.292 -2.738 -1.061
C -0.407 -1.937 -1.224
C 0.663 -0.966 -1.418
C 0.676 0.211 -0.461
O 1.596 1.049 -0.630
C -0.297 0.338 0.555
C -0.197 1.439 1.376
O 0.734 2.335 1.249
O -1.063 1.644 2.357
H -2.069 -3.447 -0.922
H 0.620 -0.550 -2.425
H 1.635 -1.453 -1.329
H -1.083 -0.382 0.694
H 1.294 1.994 0.438
H -0.811 2.463 2.801

15
C#CCC(=O)C=C(O)O conformer 2, 1.83 kcal/mol
C -0.347 0.169 -3.713
C 0.161 0.305 -2.631
C 0.791 0.482 -1.331
C -0.045 -0.006 -0.160
O -1.169 -0.502 -0.350
C 0.526 0.139 1.139
C -0.212 -0.294 2.207
O 0.245 -0.198 3.450
O -1.399 -0.826 2.094
H -0.802 0.044 -4.664
H 1.017 1.537 -1.162
H 1.747 -0.043 -1.299
H 1.500 0.570 1.294
H -0.430 -0.556 4.037
H -1.582 -0.819 1.089

15
C#CCC(=O)C=C(O)O conformer 3, 1.92 kcal/mol
C 1.114 -1.438 2.506
C 1.364 -1.093 1.379
C 1.669 -0.676 0.016
C 0.567 0.064 -0.723
O 0.824 0.417 -1.893
C -0.678 0.323 -0.098
C -1.637 0.986 -0.833
O -1.451 1.383 -2.050
O -2.849 1.288 -0.382
H 0.907 -1.748 3.500
H 1.925 -1.543 -0.595
H 2.545 -0.026 0.007
H -0.870 0.006 0.913
H -0.497 1.090 -2.266
H -2.934 0.965 0.520

15
C#CCC(=O)C=C(O)O conformer 4, 4.17 kcal/mol
C -2.161 -2.014 2.252
C -1.478 -1.720 1.305
C -0.654 -1.382 0.154
C -0.094 0.030 0.182
O -0.339 0.791 1.129
C 0.718 0.417 -0.930
C 1.245 1.685 -0.940
O 1.044 2.550 0.006
O 2.015 2.176 -1.907
H -2.762 -2.264 3.090
H -1.228 -1.497 -0.768
H 0.188 -2.073 0.078
H 0.913 -0.267 -1.740
H 0.455 2.068 0.671
H 2.135 1.503 -2.582